Distorted molecules: calculated positions (Å) and forces (eV/Å, ±0.009); atoms in the order of the SMILES, hydrogens last

C#CC[C@](N)(O)CS(C)(=O)=O

Energy above the relaxed shape: 1.366 eV

22
positions, forces
C -0.082 -3.084 1.565 -0.004 0.000 -0.009
C -0.279 -2.604 0.477 -0.006 0.000 0.013
C -0.521 -1.966 -0.813 -0.025 -0.001 -0.013
C -0.508 -0.430 -0.726 0.131 -0.060 0.194
N -1.479 0.098 0.227 -0.007 0.003 -0.068
O -0.853 -0.005 -2.011 0.039 0.241 -0.093
C 0.897 0.035 -0.326 0.111 -0.019 0.305
S 1.173 1.796 -0.336 9.290 -6.917 14.075
C 0.457 2.425 1.146 0.220 -0.219 0.199
O 0.533 2.284 -1.317 -9.543 7.382 -14.815
O 2.591 1.990 -0.258 -0.024 -0.147 0.210
H 0.095 -3.537 2.510 -0.002 0.011 -0.015
H -1.499 -2.255 -1.198 -0.011 -0.016 -0.005
H 0.224 -2.288 -1.541 0.005 0.006 0.003
H -2.403 -0.052 -0.159 -0.014 -0.016 0.007
H -1.427 -0.421 1.098 0.005 0.012 0.004
H -0.640 0.939 -2.072 -0.122 -0.199 -0.047
H 1.629 -0.330 -1.047 0.027 -0.045 -0.004
H 1.174 -0.332 0.663 -0.014 -0.098 -0.051
H 0.952 1.966 1.998 -0.071 0.072 0.066
H 0.661 3.493 1.123 0.008 0.009 0.013
H -0.607 2.215 1.130 0.006 0.006 0.029

O=C[C@H](/C=C\C(F)(F)F)CCO

Energy above the relaxed shape: 4.001 eV

21
positions, forces
O -2.178 0.198 1.692 4.487 -3.545 -0.833
C -1.154 -0.564 1.421 -3.806 7.519 -2.449
C -0.089 -0.021 0.244 -3.001 -4.404 0.093
C 0.603 1.056 0.760 -7.690 4.134 1.754
C 1.795 1.195 0.961 9.603 3.608 2.005
C 2.766 0.276 0.535 2.495 -7.160 -2.704
F 2.735 -0.966 1.253 -1.242 1.386 -0.675
F 2.574 -0.101 -0.820 -0.562 0.407 1.403
F 4.065 0.439 0.539 0.582 2.435 0.686
C -0.898 0.343 -1.015 -3.786 0.597 4.678
C -1.559 -0.918 -1.495 -1.901 4.128 -4.522
O -2.253 -1.778 -0.729 -4.382 2.854 2.303
H -1.015 -1.468 1.861 0.515 -2.730 1.440
H 0.542 -0.917 0.055 -0.246 0.688 -0.064
H -0.008 1.953 1.158 0.461 -1.576 -0.905
H 2.375 2.069 1.329 -1.296 -0.177 0.126
H -0.322 0.781 -1.747 1.335 0.758 -1.691
H -1.733 1.144 -0.669 1.901 -1.592 -0.708
H -0.821 -1.324 -2.022 3.167 -3.040 -1.567
H -2.150 -0.513 -2.467 0.335 -0.911 1.958
H -3.100 -1.093 -0.487 3.032 -3.377 -0.331

C=C[C@H](C)O/C=C\OC

Energy above the relaxed shape: 0.155 eV

21
positions, forces
C 1.769 -0.550 0.864 0.002 -0.007 0.008
C 0.956 -1.056 -0.060 0.000 -0.024 0.027
C 0.383 -0.290 -1.215 -0.019 0.030 -0.040
C 1.057 -0.676 -2.519 0.038 0.008 0.019
O 0.582 1.119 -1.082 0.021 -0.113 -0.042
C -0.144 1.801 -0.164 -1.140 -3.595 -0.043
C -1.142 1.419 0.641 0.024 -0.105 -0.065
O -1.711 0.176 0.676 0.002 0.025 0.015
C -1.994 -0.248 1.998 -0.015 -0.018 0.016
H 2.166 -1.170 1.655 -0.009 0.009 -0.016
H 2.051 0.493 0.849 0.003 -0.008 0.002
H 0.678 -2.105 -0.025 0.006 0.018 -0.004
H -0.687 -0.492 -1.278 0.018 0.010 0.004
H 2.114 -0.419 -2.477 -0.023 -0.004 0.000
H 0.595 -0.150 -3.351 -0.008 0.006 -0.011
H 0.966 -1.748 -2.685 -0.002 -0.015 -0.001
H 0.132 2.755 -0.129 1.096 3.759 0.131
H -1.573 2.162 1.302 -0.007 0.011 0.009
H -2.525 -1.193 1.920 0.006 0.008 0.003
H -1.071 -0.390 2.563 -0.001 0.007 -0.008
H -2.625 0.481 2.511 0.007 -0.001 -0.002

O=[N+]([O-])c1ccc([C@H](Br)CCS)cc1

Energy above the relaxed shape: 0.383 eV

24
positions, forces
O 4.578 -0.250 -1.148 0.055 -0.013 0.004
N 3.723 0.570 -1.449 0.014 -0.087 0.043
O 3.944 1.644 -1.986 -0.018 0.036 -0.022
C 2.326 0.239 -1.139 0.432 0.061 -0.080
C 2.049 -0.950 -0.489 -0.004 -0.014 0.011
C 0.723 -1.250 -0.198 -0.012 -0.423 0.221
C -0.300 -0.377 -0.558 0.408 -2.048 1.041
C -1.713 -0.702 -0.178 -0.026 0.218 -0.107
Br -2.829 -0.832 -1.787 0.017 0.004 0.012
C -2.341 0.318 0.761 -0.031 0.038 -0.004
C -1.556 0.492 2.056 0.025 0.009 0.002
S -1.363 -1.027 3.031 -0.014 -0.012 -0.001
C 0.093 0.746 -1.190 -5.090 4.097 -1.758
C 1.330 1.131 -1.515 2.487 -0.235 -0.103
H 2.855 -1.614 -0.220 0.001 0.003 0.000
H 0.483 -2.170 0.319 0.051 -0.031 0.015
H -1.758 -1.693 0.260 0.055 -0.005 -0.013
H -2.401 1.285 0.255 0.009 -0.024 0.009
H -3.363 0.008 0.984 0.019 0.002 -0.016
H -2.019 1.257 2.674 0.002 -0.009 -0.008
H -0.535 0.813 1.847 -0.014 0.002 0.006
H -2.667 -1.229 3.253 0.010 0.001 0.005
H -0.778 1.483 -1.525 1.820 -1.563 0.722
H 1.595 2.042 -2.027 -0.196 -0.007 0.023

COc1ccc([C@H](O)CC(=O)CCO)cc1

Energy above the relaxed shape: 1.227 eV

32
positions, forces
C 1.760 2.272 5.004 -1.120 -1.029 1.361
O 0.646 2.599 4.172 0.685 -0.788 0.315
C 0.362 1.683 3.190 1.754 -0.282 1.618
C -0.692 1.963 2.438 -3.205 2.829 -1.560
C -1.079 1.177 1.366 -0.381 -0.696 0.118
C -0.391 0.033 1.133 2.872 -3.544 -0.165
C -0.694 -0.950 -0.015 -0.938 2.619 -0.671
O -0.255 -2.233 0.163 1.613 0.405 2.875
C -0.112 -0.306 -1.302 -0.956 -3.177 0.289
C -0.577 -1.125 -2.505 1.656 -0.188 -1.890
O -1.082 -2.238 -2.482 -0.058 0.685 0.715
C -0.174 -0.529 -3.896 -1.273 -1.131 1.737
C -0.439 -1.443 -5.034 -0.901 -1.562 -1.363
O -1.884 -1.734 -5.184 1.112 -0.780 1.559
C 0.781 -0.311 1.914 -3.375 2.580 -0.522
C 1.086 0.512 2.953 1.141 0.382 0.721
H 2.679 2.250 4.456 0.523 -0.084 -0.388
H 1.788 3.054 5.749 0.118 0.247 0.035
H 1.631 1.287 5.602 0.042 1.367 -1.225
H -1.252 2.920 2.611 0.633 -1.060 0.038
H -1.967 1.321 0.777 -0.209 0.587 0.016
H -1.778 -0.937 -0.117 -0.331 -0.058 -0.196
H -0.458 -2.782 -0.552 -0.781 -0.833 -1.852
H -0.457 0.662 -1.432 -0.565 1.999 -0.140
H 0.966 -0.310 -1.260 0.410 -0.009 -0.098
H 0.834 -0.239 -3.881 1.644 0.285 0.242
H -0.716 0.374 -3.958 -0.829 1.152 -0.455
H 0.109 -2.439 -4.919 -0.560 1.364 -0.113
H -0.104 -0.960 -5.994 -0.474 -0.606 0.898
H -2.108 -2.338 -4.405 0.582 1.327 -1.571
H 1.329 -1.156 1.745 1.101 -2.038 -0.583
H 1.960 0.275 3.535 0.068 0.039 0.252

O=C(/C=C(\O)c1ccco1)CCl

Energy above the relaxed shape: 1.166 eV

19
positions, forces
O -1.440 2.722 0.478 0.909 -2.217 0.028
C -1.787 1.515 0.229 -2.566 1.086 -1.025
C -1.041 0.387 -0.063 3.744 0.632 0.833
C 0.348 0.604 0.128 -1.288 -7.219 -1.315
O 0.926 1.611 0.518 0.323 5.340 1.244
C 1.296 -0.586 -0.004 1.294 2.824 0.246
C 2.696 -0.625 0.088 -1.399 1.367 -0.014
C 3.004 -1.980 -0.188 1.723 -0.134 -0.322
C 1.842 -2.631 -0.479 1.301 0.514 0.656
O 0.823 -1.762 -0.338 -1.700 -1.688 -0.538
C -3.286 1.340 0.070 -1.685 2.648 0.499
Cl -3.971 -0.215 -0.405 0.225 -0.104 0.164
H -1.326 -0.646 -0.207 -0.531 0.516 -0.185
H 0.162 2.325 0.619 0.723 -0.367 -0.106
H 3.315 0.301 0.234 -0.594 -1.513 0.000
H 4.027 -2.393 -0.229 -0.949 0.146 0.036
H 1.712 -3.671 -0.688 -0.695 -0.024 -0.137
H -3.749 1.699 1.037 0.363 -0.737 -0.923
H -3.675 2.108 -0.683 0.800 -1.068 0.860

O=C(O)CO/C=C\[C@H]1CO1

Energy above the relaxed shape: 1.040 eV

18
positions, forces
O -0.513 3.533 -1.164 0.471 -4.836 0.851
C -0.367 2.275 -0.965 -1.146 4.661 -1.072
O 0.726 1.642 -1.265 0.756 -0.149 -0.156
C -1.513 1.456 -0.407 4.446 0.871 6.983
O -1.088 0.129 0.039 0.079 0.222 -0.967
C -0.451 0.050 1.247 0.260 -0.002 0.177
C 0.574 -0.800 1.522 -0.821 0.953 -1.002
C 1.287 -1.633 0.456 -0.630 0.930 2.534
C 0.557 -2.206 -0.643 3.487 -2.104 -1.171
O 1.426 -1.045 -0.838 -0.220 -0.386 0.109
H 0.692 0.690 -1.045 0.035 -0.103 -0.005
H -1.801 2.008 0.590 0.040 -0.711 -2.067
H -2.258 1.353 -1.020 -4.140 -0.574 -3.416
H -0.878 0.741 1.983 0.288 -0.346 0.026
H 0.899 -0.746 2.562 0.222 -0.352 -0.473
H 2.159 -2.128 0.900 -0.161 0.047 -0.719
H 0.991 -3.149 -1.088 -0.490 1.182 0.446
H -0.433 -2.077 -0.843 -2.475 0.695 -0.077

CC(=O)CCNC(=O)[C@H](N)c1ccco1

Energy above the relaxed shape: 2.984 eV

29
positions, forces
C 2.230 -1.521 1.673 2.500 -1.031 -6.119
C 1.335 -1.933 0.505 -2.231 -2.094 1.212
O 0.310 -2.669 0.705 3.260 2.408 -0.964
C 1.774 -1.418 -0.838 -3.882 -8.120 -2.534
C 0.574 -1.679 -1.946 -0.360 -2.721 6.518
N -0.557 -0.952 -1.502 -1.066 2.243 -1.234
C -0.598 0.434 -1.747 -2.540 -4.217 3.815
O 0.232 1.011 -2.306 4.164 2.540 -3.534
C -1.641 1.182 -1.007 -4.385 2.672 0.530
N -1.955 2.651 -1.528 3.110 -2.153 -0.616
C -1.367 1.381 0.444 1.062 -1.311 1.457
C -1.011 2.379 1.308 -0.281 -2.176 0.443
C -0.740 1.697 2.603 1.253 5.905 1.348
C -0.873 0.429 2.420 -1.237 -3.978 -1.076
O -1.305 0.151 1.134 0.349 0.932 -0.185
H 2.000 -0.548 1.804 -0.301 3.366 0.840
H 2.002 -2.101 2.425 -0.882 -2.766 4.139
H 3.315 -1.661 1.289 -1.672 0.429 0.983
H 1.964 -0.489 -0.888 1.810 6.709 0.000
H 2.536 -2.061 -1.278 0.687 0.266 0.649
H 0.812 -1.378 -2.837 1.795 1.803 -4.935
H 0.296 -2.775 -1.995 0.510 1.244 0.249
H -1.118 -1.348 -0.784 -0.371 -0.062 0.458
H -2.657 0.679 -1.039 1.197 0.200 -0.130
H -2.460 2.496 -2.404 0.114 0.138 0.181
H -0.957 2.898 -1.873 -2.066 -0.054 0.538
H -0.969 3.405 1.089 0.050 0.960 -0.135
H -0.408 2.285 3.556 -0.742 -1.510 -1.967
H -0.839 -0.466 3.027 0.156 0.382 0.070